Distorted molecules, computed positions (Å) and forces (kcal/mol/Å, ±0.2). Atoms in the order of the SMILES, hydrogens last

**C=C[C@@H](S)O/C=C\C1CCC1**

Energy above the relaxed shape: 8.1 kcal/mol

atom,x (Å),y (Å),z (Å),Fx (kcal/mol/Å),Fy (kcal/mol/Å),Fz (kcal/mol/Å)
C1,-3.405,1.406,0.383,20.3,37.5,12.0
C2,-2.610,2.477,0.657,-8.2,-54.5,-21.4
C3,-1.129,2.471,0.433,-3.2,5.8,-17.9
S4,-0.359,2.727,2.053,20.3,5.5,-4.4
O5,-0.755,1.266,-0.184,0.9,-4.2,1.1
C6,0.507,1.281,-0.725,-31.7,59.2,4.0
C7,1.235,0.220,-0.799,66.3,-73.1,-7.2
C8,0.890,-1.160,-0.258,-22.2,21.6,-27.9
C9,1.880,-1.941,0.552,32.3,-16.7,21.8
C10,1.405,-3.271,-0.096,-19.4,51.0,-7.7
C11,0.849,-2.375,-1.264,-11.4,4.1,42.3
H12,-4.457,1.460,0.588,-6.0,1.1,0.3
H13,-3.015,0.501,-0.024,5.8,-7.8,-3.4
H14,-3.013,3.364,1.046,-10.7,23.6,11.7
H15,-0.835,3.289,-0.258,-3.8,-3.3,13.0
H16,0.888,3.012,1.564,-15.2,-3.6,7.4
H17,0.834,2.265,-1.092,-3.3,-10.4,1.6
H18,2.243,0.291,-1.292,-25.9,2.5,10.5
H19,-0.067,-1.063,0.254,0.0,-5.7,1.7
H20,1.872,-1.857,1.650,-3.0,0.4,-8.6
H21,2.911,-1.746,0.224,-5.0,2.5,0.4
H22,0.616,-3.701,0.466,-17.9,-10.3,11.4
H23,2.118,-3.997,-0.332,25.8,-23.7,-8.5
H24,-0.125,-2.599,-1.678,0.8,-3.6,-6.8
H25,1.610,-2.242,-1.982,14.5,2.2,-25.3

**CS/C(C)=C/c1ccc(Cl)cc1**

Energy above the relaxed shape: 40.5 kcal/mol

atom,x (Å),y (Å),z (Å),Fx (kcal/mol/Å),Fy (kcal/mol/Å),Fz (kcal/mol/Å)
C1,-3.464,-1.077,-2.007,4.3,26.5,-87.6
S2,-2.785,0.529,-1.600,-16.8,0.4,-6.8
C3,-1.222,0.090,-0.961,-29.7,-16.3,-31.8
C4,-0.420,-0.925,-1.673,41.8,40.0,-62.2
C5,-0.880,0.797,0.069,114.2,-12.4,69.7
C6,0.536,0.651,0.789,-59.2,-33.2,-13.8
C7,1.083,1.826,1.336,14.2,15.6,-17.0
C8,2.343,1.829,1.905,4.7,-68.4,17.4
C9,3.037,0.535,2.120,-89.7,91.0,-48.1
Cl10,4.454,0.516,2.874,77.7,-2.2,40.7
C11,2.452,-0.555,1.625,-56.0,-108.7,-15.3
C12,1.112,-0.632,1.036,89.7,168.6,37.3
H13,-2.827,-1.559,-2.813,-19.6,8.4,25.1
H14,-4.463,-0.890,-2.445,12.9,2.4,-1.0
H15,-3.656,-1.694,-1.223,0.3,-39.5,56.6
H16,0.673,-0.745,-1.459,-27.0,-15.0,0.2
H17,-0.493,-0.721,-2.827,-2.3,-11.1,45.9
H18,-0.746,-1.922,-1.499,-0.6,-19.1,5.9
H19,-1.498,1.431,0.608,-30.8,28.0,9.7
H20,0.562,2.788,1.148,8.3,-17.9,6.9
H21,2.790,2.653,2.389,6.2,24.6,2.5
H22,2.901,-1.570,1.799,-2.4,27.9,-3.4
H23,0.727,-1.477,0.715,-40.4,-89.5,-31.1